Calculated geometry (isolated molecules, Å, at the energy minimum):

C#C[C@H]1CC[C@]2(C=O)CCCC[C@@]23CCCNC[C@@]13C, C18H27NO

47
C#C[C@H]1CC[C@]2(C=O)CCCC[C@@]23CCCNC[C@@]13C
H -2.6636 -2.1850 0.0253
H -2.1496 -0.0066 -1.3235
H -0.4225 -3.2698 1.7820
C -1.3495 -2.7096 1.6430
H -0.3828 0.3238 -2.7255
H -1.4145 1.3221 2.1460
C -1.9816 1.8946 -0.4092
H -0.8684 -1.7487 -1.6212
C 2.0928 -0.2810 -0.3991
H -1.7048 -3.6156 -0.2822
H 0.5419 2.8636 -2.3256
H -3.0581 2.0711 -0.4681
H 1.2898 -1.9832 1.5711
H -2.1970 -0.8345 2.2209
H 2.0639 -1.3444 -0.6537
H 3.2970 -0.6023 1.3514
H 0.8672 -0.9126 -2.6090
C -1.3501 2.5737 -1.6093
C -0.1778 -0.4077 1.5094
C 0.6149 0.1140 -2.3470
H -2.5421 -0.0100 0.3609
H 0.5359 2.0902 0.4633
N 0.0806 2.7835 -1.4327
H 1.3196 0.7577 -2.8724
H -2.1275 -3.2534 2.1805
H 1.8576 2.1750 -0.6522
C 1.2254 -0.9256 1.8331
H 1.3746 -0.8517 2.9107
H 2.3472 0.8696 1.4149
C -1.6713 -2.6198 0.1626
H -0.9169 -1.3731 3.2824
H 0.3324 -2.3193 -0.4885
C 2.3243 -0.1751 1.1060
H -1.8216 3.5488 -1.7498
H -1.6473 2.4000 0.4954
C -0.3981 0.9040 2.2437
C 4.1774 0.7442 -1.7185
C 3.2244 0.2841 -1.1390
O 0.3954 1.4273 2.9897
C -0.6187 -1.7882 -0.5618
H -1.5849 1.9816 -2.5031
C -1.2146 -1.3144 2.2323
C 0.7351 0.3463 -0.8351
C 0.8126 1.8758 -0.5666
C -0.4538 -0.3324 -0.0487
C -1.8102 0.3682 -0.3530
H 5.0170 1.1447 -2.2301

Rotational constants (GHz): 0.454, 0.348, 0.303

C#C[C@H]1CC[C@@]2(C=O)CCCC[C@]23CCCNC[C@]13C, C18H27NO

47
C#C[C@H]1CC[C@@]2(C=O)CCCC[C@]23CCCNC[C@]13C
H 0.1391 -1.0518 -3.0962
H 1.9400 -1.0584 0.7439
C -0.7788 2.6125 -0.3797
C -0.2675 0.5532 1.0374
C -1.5878 0.3578 -2.0579
H -2.1433 1.0049 0.0920
H 2.6048 0.6151 -2.4714
H 0.0878 -3.4872 2.6060
H 2.4992 -0.7948 -3.5115
N -0.0257 -1.4144 2.5941
C 0.1599 1.9729 -1.4106
C 2.3081 -1.2138 -1.3908
H -1.8628 -0.7023 1.8207
H 0.4357 1.9720 2.4844
H 0.4218 0.5830 -3.6442
C 1.7116 -0.5206 -0.1746
C -0.1464 0.4865 -1.5779
O -2.1898 1.2492 -2.6119
H 1.5657 0.6503 2.1952
H -1.4951 -2.8668 2.1270
H 3.3740 -1.3788 -1.2252
H 1.8579 -2.1967 -1.5541
H -0.2542 3.3755 0.1941
C -0.0186 -2.8140 0.5752
C -0.8840 -0.3227 2.1425
C 2.0869 -0.3371 -2.6113
C 0.8692 1.3328 1.7137
C -0.4099 -2.7018 2.0363
H -0.4577 -2.0293 -1.3407
H -0.0637 -1.4675 3.6009
C 0.5988 -0.0997 -2.8109
C -2.0011 2.2574 1.7127
H -3.0151 3.3907 3.3953
H 0.0428 2.4742 -2.3705
H -1.0798 0.3365 2.9876
C -2.5361 2.8641 2.6078
H -2.0505 -0.6387 -1.9774
H 1.4241 1.9737 1.0330
H -0.4355 -3.7467 0.1873
H -1.5981 -1.5483 -0.1243
H 2.2138 0.4424 -0.0906
H -1.6113 3.1015 -0.8815
H 1.2017 2.0899 -1.1132
C -1.3508 1.5688 0.5949
H 1.0642 -2.9024 0.4971
C 0.1855 -0.2964 -0.2411
C -0.5291 -1.6750 -0.3117

Rotational constants (GHz): 0.433, 0.391, 0.271